Calculated reaction energies (gas phase, 298.15 K, ±2 to 5 kJ/mol)

reaction: ΔH (kJ/mol)
- COC(=O)C=NOC(C)=O + methane (C) = C=NOC(C)=O + methyl acetate (COC(C)=O): 2
- COC(=O)C=NOC(C)=O + hydrogen ([H][H]) = COC(=O)CNOC(C)=O: -96
- COC(=O)C=NOC(C)=O + chlorine (ClCl) = COC(=O)C=NOC(=O)CCl + hydrogen chloride (Cl): -93
- COC(=O)C=NOC(C)=O + methane (C) = CC=NOC(C)=O + methyl formate (COC=O): 9
- COC=NOC(=O)CB(O)O + chlorine (ClCl) = COC=NOC(=O)C(Cl)B(O)O + hydrogen chloride (Cl): -85
- COC=NOC(=O)CB(O)O + chlorine (ClCl) = O=C(CB(O)O)ON=COCCl + hydrogen chloride (Cl): -114
- COC=NOC(=O)CB(O)O + methane (C) = CB(O)O + COC=NOC(C)=O: 26
- COC=NOC(=O)CB(O)O + hydrogen ([H][H]) = COCNOC(=O)CB(O)O: -59
- COC=NOC(=O)CCC(=O)O + chlorine (ClCl) = COC=NOC(=O)C(Cl)CC(=O)O + hydrogen chloride (Cl): -106
- COC=NOC(=O)CCC(=O)O + methane (C) = acetic acid (CC(=O)O) + CCC(=O)ON=COC: 12
- COC=NOC(=O)CCC(=O)O = CCC(=O)ON=COC + carbon dioxide (O=C=O): -26
- COC=NOC(=O)CCC(=O)O + methanol (CO) = COC=NOC(=O)CCC(=O)OC + water (O): -21
- COC=NOC(=O)CNC(C)=O + hydrogen ([H][H]) = COCNOC(=O)CNC(C)=O: -54
- COC=NOC(=O)CNC(C)=O + methane (C) = ethane (CC) + COC=NOC(=O)CNC=O: 38
- COC=NOC(=O)CNC(C)=O + water (O) = acetic acid (CC(=O)O) + COC=NOC(=O)CN: 24
- COC=NOC(=O)CNC(C)=O + chlorine (ClCl) = COC=NOC(=O)CNC(=O)CCl + hydrogen chloride (Cl): -110
- COC=NOC(C)=O + chlorine (ClCl) = CC(=O)ON=COCCl + hydrogen chloride (Cl): -113
- COC=NOC(C)=O + hydrogen ([H][H]) = COCNOC(C)=O: -68
- COC=NOC(C)=O + methane (C) = ethane (CC) + COC=NOC=O: 37
- COC=NOC(C)=O + chlorine (ClCl) = COC=NOC(=O)CCl + hydrogen chloride (Cl): -94
- COCC(=O)ON=CO + chlorine (ClCl) = COC(Cl)C(=O)ON=CO + hydrogen chloride (Cl): -120
- COCC(=O)ON=CO + methane (C) = CCOC + O=CON=CO: 20
- COCC(=O)ON=CO + hydrogen ([H][H]) = COCC(=O)ONCO: -55
- COCC(=O)ON=CO + methane (C) = CC(=O)ON=CO + dimethyl ether (COC): 7
- COCC=NOC(=O)Cc1ccc([N+](=O)[O-])cc1 + nitric acid (O[N+](=O)[O-]) = COCC=NOC(=O)Cc1ccc([N+](=O)[O-])c([N+](=O)[O-])c1 + water (O): -84
- COCC=NOC(=O)Cc1ccc([N+](=O)[O-])cc1 + chlorine (ClCl) = O=C(Cc1ccc([N+](=O)[O-])cc1)ON=CCOCCl + hydrogen chloride (Cl): -127
- COCC=NOC(=O)Cc1ccc([N+](=O)[O-])cc1 + 3 hydrogen ([H][H]) = COCC=NOC(=O)Cc1ccc(N)cc1 + 2 water (O): -459
- COCC=NOC(=O)Cc1ccc([N+](=O)[O-])cc1 + methane (C) = C=NOC(=O)Cc1ccc([N+](=O)[O-])cc1 + CCOC: 25
- COCCC(=O)ON=CS + methane (C) = CC(=O)ON=CS + CCOC: 8
- COCCC(=O)ON=CS + hydrogen ([H][H]) = COCCC(=O)ONCS: -69
- COCCC(=O)ON=CS + methane (C) = CCC(=O)ON=CS + dimethyl ether (COC): 21
- COCCC(=O)ON=CS + chlorine (ClCl) = O=C(CCOCCl)ON=CS + hydrogen chloride (Cl): -126
- COCCC(=O)ON=Cc1ccc(C)cc1 + chlorine (ClCl) = Cc1ccc(C=NOC(=O)CCOCCl)cc1 + hydrogen chloride (Cl): -137
- COCCC(=O)ON=Cc1ccc(C)cc1 + methane (C) = CCCOC + Cc1ccc(C=NOC=O)cc1: 33
- COCCC(=O)ON=Cc1ccc(C)cc1 + chlorine (ClCl) = COCCC(=O)ON=Cc1ccc(C)cc1Cl + hydrogen chloride (Cl): -119
- COCCC(=O)ON=Cc1ccc(C)cc1 + nitric acid (O[N+](=O)[O-]) = COCCC(=O)ON=Cc1ccc(C)c([N+](=O)[O-])c1 + water (O): -117
- COCCC(=O)ON=Cc1ccc([N+](=O)[O-])cc1 + chlorine (ClCl) = COC(Cl)CC(=O)ON=Cc1ccc([N+](=O)[O-])cc1 + hydrogen chloride (Cl): -140
- COCCC(=O)ON=Cc1ccc([N+](=O)[O-])cc1 + nitric acid (O[N+](=O)[O-]) = COCCC(=O)ON=Cc1ccc([N+](=O)[O-])c([N+](=O)[O-])c1 + water (O): -78
- COCCC(=O)ON=Cc1ccc([N+](=O)[O-])cc1 + hydrogen ([H][H]) = COCCC(=O)ONCc1ccc([N+](=O)[O-])cc1: -74
- COCCC(=O)ON=Cc1ccc([N+](=O)[O-])cc1 + nitric acid (O[N+](=O)[O-]) = COCCC(=O)ON=Cc1ccc([N+](=O)[O-])cc1[N+](=O)[O-] + water (O): -96
- COc1ccc(C=NOC(=O)CC(F)(F)F)cc1 + nitric acid (O[N+](=O)[O-]) = COc1ccc(C=NOC(=O)CC(F)(F)F)cc1[N+](=O)[O-] + water (O): -97
- COc1ccc(C=NOC(=O)CC(F)(F)F)cc1 + chlorine (ClCl) = O=C(CC(F)(F)F)ON=Cc1ccc(OCCl)cc1 + hydrogen chloride (Cl): -123
- COc1ccc(C=NOC(=O)CC(F)(F)F)cc1 + chlorine (ClCl) = COc1ccc(C=NOC(=O)C(Cl)C(F)(F)F)cc1 + hydrogen chloride (Cl): -87
- COc1ccc(C=NOC(=O)CC(F)(F)F)cc1 + chlorine (ClCl) = COc1ccc(C=NOC(=O)CC(F)(F)F)c(Cl)c1 + hydrogen chloride (Cl): -117
- COc1ccc(CC(=O)ON=CC(F)(F)F)cc1 + chlorine (ClCl) = COc1ccc(CC(=O)ON=CC(F)(F)F)cc1Cl + hydrogen chloride (Cl): -113
- COc1ccc(CC(=O)ON=CC(F)(F)F)cc1 + methane (C) = CC=NOC(=O)Cc1ccc(OC)cc1 + fluoroform (FC(F)F): -6
- COc1ccc(CC(=O)ON=CC(F)(F)F)cc1 + nitric acid (O[N+](=O)[O-]) = COc1ccc(CC(=O)ON=CC(F)(F)F)c([N+](=O)[O-])c1 + water (O): -120
- COc1ccc(CC(=O)ON=CC(F)(F)F)cc1 + chlorine (ClCl) = O=C(Cc1ccc(OCCl)cc1)ON=CC(F)(F)F + hydrogen chloride (Cl): -123